Isomers, calculated (gas phase, 298.15 K)

C11H8ClNO2 (±0.011 eV)

isomer: enthalpy above the lowest of these (eV)
N#C[C@H]1C(=O)OC[C@H]1c1ccc(Cl)cc1: 0.028
N#C[C@H]1C(=O)OC[C@@H]1c1ccc(Cl)cc1: 0.000

C15H26NO2PS (±0.013 eV)

CP(C)[C@]12CC[C@H](C(=O)N[C@@H]3CCCCSC3)C[C@H]1O2: 0.000
CP(C)[C@]12CC[C@@H](C(=O)N[C@H]3CCCCSC3)C[C@H]1O2: 0.064

C16H18N6OS (±0.015 eV)

CNc1sc(NCc2cnnc3cccc(CN)c23)cc1/C=N\O: 0.164
CNc1sc(NCc2cnnc3cccc(CN)c23)cc1/C=N/O: 0.000

C8H13NO3 (±0.01 eV)

CO/C(C[C@H]1CO1)=N/CC(C)=O: 0.000
CO/C(C[C@H]1CO1)=N\CC(C)=O: 0.195

C8H9NO (±0.009 eV)

CC(=O)/C=C/[C@H]1C[C@H]1C#N: 0.070
CC(=O)/C=C\[C@H]1C[C@@H]1C#N: 0.073
CC(=O)/C=C/[C@H]1C[C@@H]1C#N: 0.000
CC(=O)/C=C\[C@H]1C[C@H]1C#N: 0.040

C7H12SSi (±0.018 eV)

[SiH3]CCCc1cccs1: 0.000
C#CCC(=S)[Si](C)(C)C: 0.913

CH4N2O (±0.009 eV)

N/C=N\O: 2.377
NC(N)=O: 0.000
N/N=C\O: 2.016

C17H28N2O4S (±0.015 eV)

C#C[C@H]1CNCS[C@@]1(CCO)CO[C@H]1CCCC[C@@H](NO)[C@H]1C=O: 0.063
C#C[C@H]1CNCS[C@@]1(CCO)CO[C@H]1CCCC[C@H](NO)[C@@H]1C=O: 0.084
C#C[C@H]1CNCS[C@]1(CCO)CO[C@@H]1CCCC[C@@H](NO)[C@H]1C=O: 0.000
C#C[C@H]1CNCS[C@]1(CCO)CO[C@@H]1CCCC[C@H](NO)[C@@H]1C=O: 0.097